Conformers (calculated, gas phase, atoms numbered as in the SMILES, hydrogens last, ±0.1 kcal/mol):

CC(C)/C(=C/S(C)(=O)=O)C1CC1:

conformer	shape	energy above the lowest (kcal/mol)
1	C1-C2-C4-C5 31°; C4-C5-S6-C7 72°; C2-C4-C10-C11 59°	0.00
2	C1-C2-C4-C5 105°; C4-C5-S6-C7 69°; C2-C4-C10-C11 75°	1.63
3	C1-C2-C4-C5 119°; C4-C5-S6-C7 155°; C2-C4-C10-C11 -52°	2.23
4	C1-C2-C4-C5 -112°; C4-C5-S6-C7 69°; C2-C4-C10-C11 71°	2.76

CC(C)/C(=C\S(C)(=O)=O)C1CC1:

conformer	shape	energy above the lowest (kcal/mol)
1	C1-C2-C4-C5 -133°; C4-C5-S6-C7 77°; C2-C4-C10-C11 -102°	0.00
2	C1-C2-C4-C5 101°; C4-C5-S6-C7 82°; C2-C4-C10-C11 88°	0.14
3	C1-C2-C4-C5 132°; C4-C5-S6-C7 173°; C2-C4-C10-C11 -159°	1.18
4	C1-C2-C4-C5 -91°; C4-C5-S6-C7 112°; C2-C4-C10-C11 -156°	1.47

NCCCc1cccc(C=O)c1:

conformer	shape	energy above the lowest (kcal/mol)
1	H13-N1-C2-C3 66°; N1-C2-C3-C4 58°; C2-C3-C4-C5 60°; C3-C4-C5-C6 82°; C8-C9-C10-O11 0°	0.00
2	H13-N1-C2-C3 -172°; N1-C2-C3-C4 66°; C2-C3-C4-C5 -177°; C3-C4-C5-C6 89°; C8-C9-C10-O11 180°	0.79
3	H13-N1-C2-C3 -76°; N1-C2-C3-C4 62°; C2-C3-C4-C5 60°; C3-C4-C5-C6 72°; C8-C9-C10-O11 -179°	0.81
4	H13-N1-C2-C3 174°; N1-C2-C3-C4 -64°; C2-C3-C4-C5 179°; C3-C4-C5-C6 96°; C8-C9-C10-O11 -180°	0.89
5	H13-N1-C2-C3 176°; N1-C2-C3-C4 180°; C2-C3-C4-C5 63°; C3-C4-C5-C6 72°; C8-C9-C10-O11 -179°	0.99

CC(=O)N[C@@]1(O)NCC[C@@](C=O)(P(C)C)[C@@H]1C(=O)c1nnnn1C:

conformer	shape	energy above the lowest (kcal/mol)
1	C1-C2-N4-C5 -174°; C2-N4-C5-O6 -54°; N4-C5-O6-H29 51°; C9-C10-C11-O12 -146°; C9-C10-P13-C14 -166°; N4 on C5 axial; O6 on C5 equatorial; C11 on C10 equatorial; P13 on C10 axial; C17 on C16 axial; hydrogen bond O6-H···O3 1.91 Å	0.00
2	C1-C2-N4-C5 -180°; C2-N4-C5-O6 49°; N4-C5-O6-H29 -49°; C9-C10-C11-O12 -147°; C9-C10-P13-C14 -170°; hydrogen bond O6-H···O3 1.98 Å	1.20
3	C1-C2-N4-C5 -171°; C2-N4-C5-O6 46°; N4-C5-O6-H29 -51°; C9-C10-C11-O12 -154°; C9-C10-P13-C14 73°; hydrogen bond O6-H···O3 2.00 Å; hydrogen bond N7-H···N20 2.26 Å	5.13
4	C1-C2-N4-C5 -170°; C2-N4-C5-O6 -45°; N4-C5-O6-H29 49°; C9-C10-C11-O12 -150°; C9-C10-P13-C14 -177°; N4 on C5 axial; O6 on C5 equatorial; C11 on C10 equatorial; P13 on C10 axial; C17 on C16 axial; hydrogen bond O6-H···O3 1.81 Å	6.04
5	C1-C2-N4-C5 173°; C2-N4-C5-O6 41°; N4-C5-O6-H29 -42°; C9-C10-C11-O12 108°; C9-C10-P13-C14 177°; hydrogen bond O6-H···O3 1.84 Å	6.46